Isomers (calculated, isolated molecules, 298.15 K, machine-learned potential, ±0.2 kcal/mol):

C10H16BF3N6O4:

isomer	ΔH relative to the lowest isomer listed (kcal/mol)
CC(=O)N[C@H](OB(O/C=N\O)c1nnnn1C(F)(F)F)C(C)(C)C	0.0
CC(=O)N[C@H](OB(O/C=N/O)c1nnnn1C(F)(F)F)C(C)(C)C	5.3

C4H4BN5O3:

isomer	ΔH relative to the lowest isomer listed (kcal/mol)
C#Cc1nnnn1/C=N/OB(O)O	0.0
C#Cc1nnnn1/C=N\OB(O)O	2.1

C8H10O4S:

isomer	ΔH relative to the lowest isomer listed (kcal/mol)
CS(=O)(=O)/C=C/C=C/C=C/C(=O)O	0.0
CS(=O)(=O)/C=C/C=C/C=C\C(=O)O	1.4
CS(=O)(=O)/C=C/C=C\C=C\C(=O)O	2.0
CS(=O)(=O)/C=C/C=C\C=C/C(=O)O	3.2